Conformers (computed, gas phase, atoms numbered as in the SMILES, hydrogens last, ±0.1 kcal/mol)

**NS(=O)(=O)[C@@H]1CCCO[C@@H]2[C@H]1NO[C@@H]2NC(=O)NC1CCOCC1**

| conformer | shape | relative energy (kcal/mol) |
| --- | --- | --- |
| 1 | H25-N1-S2-O3 -38°; N1-S2-C5-C6 -172°; O13-C14-N15-C16 93°; C14-N15-C16-O17 -8°; N15-C16-N18-C19 175°; N18 on C19 equatorial; hydrogen bond N15-H···O9 2.03 Å | 0.00 |
| 2 | H25-N1-S2-O3 132°; N1-S2-C5-C6 -56°; O13-C14-N15-C16 70°; C14-N15-C16-O17 175°; N15-C16-N18-C19 -176°; N18 on C19 equatorial; hydrogen bond N12-H···O4 2.03 Å; hydrogen bond N18-H···O13 2.23 Å | 2.32 |
| 3 | H25-N1-S2-O3 130°; N1-S2-C5-C6 -57°; O13-C14-N15-C16 170°; C14-N15-C16-O17 -11°; N15-C16-N18-C19 170°; N18 on C19 equatorial; hydrogen bond N12-H···O4 2.04 Å | 2.94 |
| 4 | H25-N1-S2-O3 106°; N1-S2-C5-C6 79°; O13-C14-N15-C16 147°; C14-N15-C16-O17 -141°; N15-C16-N18-C19 174°; N18 on C19 equatorial; hydrogen bond N12-H···O3 2.22 Å; hydrogen bond N18-H···O9 1.94 Å | 4.09 |
| 5 | H25-N1-S2-O3 -126°; N1-S2-C5-C6 60°; O13-C14-N15-C16 173°; C14-N15-C16-O17 -11°; N15-C16-N18-C19 170°; N18 on C19 axial | 4.43 |

**NS(=O)(=O)[C@@H]1CCCOCC1**

| conformer | shape | relative energy (kcal/mol) |
| --- | --- | --- |
| 1 | H12-N1-S2-O3 -3°; N1-S2-C5-C6 -62° | 0.00 |
| 2 | H12-N1-S2-O3 -127°; N1-S2-C5-C6 65° | 0.04 |
| 3 | H12-N1-S2-O3 -132°; N1-S2-C5-C6 -174° | 0.10 |
| 4 | H12-N1-S2-O3 6°; N1-S2-C5-C6 -175° | 0.54 |
| 5 | H12-N1-S2-O3 -129°; N1-S2-C5-C6 -63° | 0.91 |

**NS(=O)(=O)[C@@H]1CCCS1**

| conformer | shape | relative energy (kcal/mol) |
| --- | --- | --- |
| 1 | H10-N1-S2-O3 17°; N1-S2-C5-C6 173° | 0.00 |
| 2 | H10-N1-S2-O3 -43°; N1-S2-C5-C6 169° | 0.20 |
| 3 | H10-N1-S2-O3 14°; N1-S2-C5-C6 177° | 0.71 |
| 4 | H10-N1-S2-O3 -151°; N1-S2-C5-C6 61° | 1.07 |
| 5 | H10-N1-S2-O3 132°; N1-S2-C5-C6 -68° | 1.40 |